Conformers of Cn1c(C(F)(F)F)cc2nccc(N)c21, calculated (isolated molecules, atoms numbered as in the SMILES, hydrogens last, ±0.4 kJ/mol)

{"conformer": "1", "shape": "N2-C3-C4-F5 -177°; C12-C13-N14-H22 -16°", "delta_e_kj_per_mol": 0.00}
{"conformer": "2", "shape": "N2-C3-C4-F5 60°; C12-C13-N14-H22 57°", "delta_e_kj_per_mol": 18.41}